Electron affinities of radicals (calculated, gas phase, 298.15 K, ±0.5 kcal/mol)

{"radical": "O=C[C]1CCCSC1", "anion": "O=C[C-]1CCCSC1", "electron_affinity_kcal_per_mol": 43.4}
{"radical": "[CH2]C(=O)OC=CC(=O)OCc1ccco1", "anion": "[CH2-]C(=O)OC=CC(=O)OCc1ccco1", "electron_affinity_kcal_per_mol": 60.4}
{"radical": "FC(F)C1C[N]OC1", "anion": "FC(F)C1C[N-]OC1", "electron_affinity_kcal_per_mol": 18.3}